# Heats of reaction (computed, isolated molecules, 298.15 K, from a machine-learned potential, ±0.03 eV)

reaction: ΔH (eV); Gibbs energy of reaction (eV)
- O=[N+]([O-])CNc1cccc(O)c1 + chlorine, ClCl -> O=[N+]([O-])CNc1cc(O)ccc1Cl + hydrogen chloride, Cl: -1.275; -1.249
- O=[N+]([O-])CNc1cccc(O)c1 + chlorine, ClCl -> O=[N+]([O-])C(Cl)Nc1cccc(O)c1 + hydrogen chloride, Cl: -1.082; -1.057
- O=[N+]([O-])CNc1cccc([N+](=O)[O-])c1 + 3 hydrogen, [H][H] -> Nc1cccc(NC[N+](=O)[O-])c1 + 2 water, O: -4.796; -4.665
- O=[N+]([O-])CNc1cccc([N+](=O)[O-])c1 + 3 hydrogen, [H][H] -> NCNc1cccc([N+](=O)[O-])c1 + 2 water, O: -4.570; -4.436